## Enthalpies of isomers of C6H7BrF3NOS (calculated, isolated molecules, 298.15 K, from a machine-learned potential, ±0.01 eV)

isomer: enthalpy above the lowest of these (eV)
FC(F)(F)O[C@H]1N[C@H]2C[C@H](Br)S[C@H]21: 0.000
FC(F)(F)O[C@H]1N[C@H]2C[C@@H](Br)S[C@H]21: 0.077
FC(F)(F)O[C@H]1N[C@H]2C[C@H](Br)S[C@@H]21: 1.069
FC(F)(F)O[C@H]1N[C@H]2C[C@@H](Br)S[C@@H]21: 1.099